**Computed conformers (isolated molecules, atoms numbered as in the SMILES, hydrogens last, ±0.4 kJ/mol)**

O=C(O)NOC(F)(F)F:

| conformer | shape | relative energy (kJ/mol) |
| --- | --- | --- |
| 1 | O1-C2-O3-H10 0°; O1-C2-N4-O5 -156°; C2-N4-O5-C6 -120°; N4-O5-C6-F7 -62° | 0.0 |
| 2 | O1-C2-O3-H10 2°; O1-C2-N4-O5 24°; C2-N4-O5-C6 -115°; N4-O5-C6-F7 -63° | 0.1 |
| 3 | O1-C2-O3-H10 2°; O1-C2-N4-O5 16°; C2-N4-O5-C6 88°; N4-O5-C6-F7 62° | 10.6 |
| 4 | O1-C2-O3-H10 178°; O1-C2-N4-O5 159°; C2-N4-O5-C6 -86°; N4-O5-C6-F7 -60°; hydrogen bond O3-H···O5 2.12 Å | 18.9 |
| 5 | O1-C2-O3-H10 163°; O1-C2-N4-O5 11°; C2-N4-O5-C6 -115°; N4-O5-C6-F7 179° | 25.5 |

CC(=O)OC/N=C/CF:

| conformer | shape | relative energy (kJ/mol) |
| --- | --- | --- |
| 1 | C1-C2-O4-C5 -178°; C2-O4-C5-N6 -178°; O4-C5-N6-C7 2°; N6-C7-C8-F9 143° | 0.0 |
| 2 | C1-C2-O4-C5 -177°; C2-O4-C5-N6 78°; O4-C5-N6-C7 -123°; N6-C7-C8-F9 144° | 1.8 |
| 3 | C1-C2-O4-C5 -176°; C2-O4-C5-N6 80°; O4-C5-N6-C7 -128°; N6-C7-C8-F9 -147° | 3.0 |
| 4 | C1-C2-O4-C5 179°; C2-O4-C5-N6 176°; O4-C5-N6-C7 -2°; N6-C7-C8-F9 0° | 7.2 |
| 5 | C1-C2-O4-C5 179°; C2-O4-C5-N6 -173°; O4-C5-N6-C7 -135°; N6-C7-C8-F9 -144° | 7.4 |

CC(=O)OC/N=C\CF:

| conformer | shape | relative energy (kJ/mol) |
| --- | --- | --- |
| 1 | C1-C2-O4-C5 -176°; C2-O4-C5-N6 79°; O4-C5-N6-C7 -129°; N6-C7-C8-F9 176° | 0.0 |
| 2 | C1-C2-O4-C5 -175°; C2-O4-C5-N6 79°; O4-C5-N6-C7 -173°; N6-C7-C8-F9 -177° | 2.4 |
| 3 | C1-C2-O4-C5 -177°; C2-O4-C5-N6 78°; O4-C5-N6-C7 -136°; N6-C7-C8-F9 -57° | 3.3 |

CSc1cc([C@H](Cl)CO)c2ncc(NN)nc2c1:

| conformer | shape | relative energy (kJ/mol) |
| --- | --- | --- |
| 1 | C1-S2-C3-C4 179°; C4-C5-C6-Cl7 28°; C5-C6-C8-O9 -176°; C6-C8-O9-H26 -59°; C12-C13-N14-N15 167° | 0.0 |
| 2 | C1-S2-C3-C4 -3°; C4-C5-C6-Cl7 27°; C5-C6-C8-O9 -175°; C6-C8-O9-H26 -59°; C12-C13-N14-N15 -168° | 3.2 |
| 3 | C1-S2-C3-C4 -180°; C4-C5-C6-Cl7 -115°; C5-C6-C8-O9 -171°; C6-C8-O9-H26 -63°; C12-C13-N14-N15 167° | 7.7 |
| 4 | C1-S2-C3-C4 2°; C4-C5-C6-Cl7 31°; C5-C6-C8-O9 -176°; C6-C8-O9-H26 -58°; C12-C13-N14-N15 -27° | 10.2 |
| 5 | C1-S2-C3-C4 2°; C4-C5-C6-Cl7 33°; C5-C6-C8-O9 58°; C6-C8-O9-H26 171°; C12-C13-N14-N15 -168° | 15.5 |

CCOc1cccc2ccncc12:

| conformer | shape | relative energy (kJ/mol) |
| --- | --- | --- |
| 1 | C1-C2-O3-C4 -180°; C2-O3-C4-C5 0° | 0.0 |
| 2 | C1-C2-O3-C4 -78°; C2-O3-C4-C5 -4° | 5.4 |

CO/C=C/C(=O)CC1CC1:

| conformer | shape | relative energy (kJ/mol) |
| --- | --- | --- |
| 1 | C1-O2-C3-C4 0°; C3-C4-C5-O6 1°; C4-C5-C7-C8 -174°; C5-C7-C8-C9 159° | 0.0 |
| 2 | C1-O2-C3-C4 0°; C3-C4-C5-O6 179°; C4-C5-C7-C8 -176°; C5-C7-C8-C9 88° | 1.0 |
| 3 | C1-O2-C3-C4 0°; C3-C4-C5-O6 0°; C4-C5-C7-C8 -81°; C5-C7-C8-C9 88° | 1.4 |
| 4 | C1-O2-C3-C4 -1°; C3-C4-C5-O6 -1°; C4-C5-C7-C8 128°; C5-C7-C8-C9 -157° | 3.3 |